Computed conformers (gas phase, atoms numbered as in the SMILES, hydrogens last, ±0.4 kJ/mol)

**CC(=O)N[C@H](O)C(=O)OCN**

| conformer | shape | ΔE (kJ/mol) |
| --- | --- | --- |
| 1 | C1-C2-N4-C5 175°; C2-N4-C5-O6 -59°; N4-C5-O6-H17 63°; N4-C5-C7-O8 4°; C5-C7-O9-C10 -177°; hydrogen bond O6-H···O3 2.13 Å | 0.00 |
| 2 | C1-C2-N4-C5 178°; C2-N4-C5-O6 -60°; N4-C5-O6-H17 63°; N4-C5-C7-O8 4°; C5-C7-O9-C10 179°; hydrogen bond O6-H···O3 2.15 Å | 6.97 |
| 3 | C1-C2-N4-C5 172°; C2-N4-C5-O6 -122°; N4-C5-O6-H17 -118°; N4-C5-C7-O8 116°; C5-C7-O9-C10 179°; hydrogen bond O6-H···O8 2.02 Å | 8.81 |
| 4 | C1-C2-N4-C5 175°; C2-N4-C5-O6 -63°; N4-C5-O6-H17 69°; N4-C5-C7-O8 -146°; C5-C7-O9-C10 177°; hydrogen bond O6-H···O3 2.27 Å | 12.44 |
| 5 | C1-C2-N4-C5 179°; C2-N4-C5-O6 149°; N4-C5-O6-H17 -82°; N4-C5-C7-O8 75°; C5-C7-O9-C10 172°; hydrogen bond O6-H···O8 2.25 Å | 15.05 |

**CC(=O)N[C@H](O)C(=O)OCS**

| conformer | shape | ΔE (kJ/mol) |
| --- | --- | --- |
| 1 | C1-C2-N4-C5 -172°; C2-N4-C5-O6 78°; N4-C5-O6-H17 -115°; N4-C5-C7-O8 132°; C5-C7-O9-C10 180°; hydrogen bond O6-H···O8 2.06 Å | 0.00 |
| 2 | C1-C2-N4-C5 -175°; C2-N4-C5-O6 75°; N4-C5-O6-H17 -107°; N4-C5-C7-O8 128°; C5-C7-O9-C10 177°; hydrogen bond O6-H···O8 2.11 Å | 2.10 |
| 3 | C1-C2-N4-C5 177°; C2-N4-C5-O6 68°; N4-C5-O6-H17 -70°; N4-C5-C7-O8 -45°; C5-C7-O9-C10 -180° | 3.43 |
| 4 | C1-C2-N4-C5 176°; C2-N4-C5-O6 -116°; N4-C5-O6-H17 -110°; N4-C5-C7-O8 110°; C5-C7-O9-C10 176°; hydrogen bond O6-H···O8 2.06 Å | 5.20 |
| 5 | C1-C2-N4-C5 178°; C2-N4-C5-O6 -61°; N4-C5-O6-H17 64°; N4-C5-C7-O8 8°; C5-C7-O9-C10 -178°; hydrogen bond O6-H···O3 2.17 Å | 6.65 |

**CC(=O)N[C@H](O)C(=O)OC[N+](=O)[O-]**

| conformer | shape | ΔE (kJ/mol) |
| --- | --- | --- |
| 1 | C1-C2-N4-C5 180°; C2-N4-C5-O6 -61°; N4-C5-O6-H19 63°; N4-C5-C7-O8 2°; C5-C7-O9-C10 178°; hydrogen bond O6-H···O3 2.13 Å | 0.00 |
| 2 | C1-C2-N4-C5 -180°; C2-N4-C5-O6 -61°; N4-C5-O6-H19 64°; N4-C5-C7-O8 4°; C5-C7-O9-C10 178°; hydrogen bond O6-H···O3 2.15 Å | 0.06 |
| 3 | C1-C2-N4-C5 -170°; C2-N4-C5-O6 78°; N4-C5-O6-H19 -115°; N4-C5-C7-O8 133°; C5-C7-O9-C10 -178°; hydrogen bond O6-H···O8 2.10 Å | 2.16 |
| 4 | C1-C2-N4-C5 176°; C2-N4-C5-O6 67°; N4-C5-O6-H19 -65°; N4-C5-C7-O8 -41°; C5-C7-O9-C10 176°; hydrogen bond O6-H···O3 2.23 Å | 4.20 |
| 5 | C1-C2-N4-C5 177°; C2-N4-C5-O6 66°; N4-C5-O6-H19 -64°; N4-C5-C7-O8 -40°; C5-C7-O9-C10 174°; hydrogen bond O6-H···O3 2.20 Å | 4.29 |

**CC(=O)NCOC(=O)[C@H](O)C(C)(C)C**

| conformer | shape | ΔE (kJ/mol) |
| --- | --- | --- |
| 1 | C1-C2-N4-C5 174°; C2-N4-C5-O6 -90°; N4-C5-O6-C7 -69°; C5-O6-C7-O8 2°; O6-C7-C9-O10 -161°; hydrogen bond O10-H···O8 2.04 Å | 0.00 |
| 2 | C1-C2-N4-C5 171°; C2-N4-C5-O6 -82°; N4-C5-O6-C7 -68°; C5-O6-C7-O8 -1°; O6-C7-C9-O10 30° | 4.33 |
| 3 | C1-C2-N4-C5 173°; C2-N4-C5-O6 -85°; N4-C5-O6-C7 -68°; C5-O6-C7-O8 -1°; O6-C7-C9-O10 27° | 4.51 |
| 4 | C1-C2-N4-C5 174°; C2-N4-C5-O6 -79°; N4-C5-O6-C7 172°; C5-O6-C7-O8 7°; O6-C7-C9-O10 -156°; hydrogen bond O10-H···O8 2.09 Å | 6.70 |
| 5 | C1-C2-N4-C5 -16°; C2-N4-C5-O6 -77°; N4-C5-O6-C7 176°; C5-O6-C7-O8 1°; O6-C7-C9-O10 -166°; hydrogen bond O10-H···O8 2.01 Å | 14.48 |

**CC(=O)NCOC(=O)[C@H](O)C(F)(F)F**

| conformer | shape | ΔE (kJ/mol) |
| --- | --- | --- |
| 1 | C1-C2-N4-C5 175°; C2-N4-C5-O6 -89°; N4-C5-O6-C7 -68°; C5-O6-C7-O8 3°; O6-C7-C9-O10 -163°; hydrogen bond O10-H···O8 2.10 Å | 0.00 |
| 2 | C1-C2-N4-C5 -172°; C2-N4-C5-O6 85°; N4-C5-O6-C7 178°; C5-O6-C7-O8 1°; O6-C7-C9-O10 -171°; hydrogen bond O10-H···O8 2.04 Å | 7.17 |
| 3 | C1-C2-N4-C5 -175°; C2-N4-C5-O6 85°; N4-C5-O6-C7 -175°; C5-O6-C7-O8 0°; O6-C7-C9-O10 -169°; hydrogen bond O10-H···O8 2.05 Å | 7.49 |
| 4 | C1-C2-N4-C5 11°; C2-N4-C5-O6 74°; N4-C5-O6-C7 70°; C5-O6-C7-O8 4°; O6-C7-C9-O10 -166°; hydrogen bond O10-H···O8 2.09 Å | 8.37 |
| 5 | C1-C2-N4-C5 -13°; C2-N4-C5-O6 -77°; N4-C5-O6-C7 -73°; C5-O6-C7-O8 1°; O6-C7-C9-O10 -170°; hydrogen bond O10-H···O8 2.06 Å | 9.00 |

**CC(=O)NCOC(=O)[C@H](O)C=O**

| conformer | shape | ΔE (kJ/mol) |
| --- | --- | --- |
| 1 | C1-C2-N4-C5 -177°; C2-N4-C5-O6 94°; N4-C5-O6-C7 68°; C5-O6-C7-O8 -1°; O6-C7-C9-O10 12°; hydrogen bond O10-H···O12 2.05 Å | 0.00 |
| 2 | C1-C2-N4-C5 178°; C2-N4-C5-O6 -90°; N4-C5-O6-C7 -70°; C5-O6-C7-O8 5°; O6-C7-C9-O10 -160°; hydrogen bond O10-H···O8 2.15 Å | 0.73 |
| 3 | C1-C2-N4-C5 -175°; C2-N4-C5-O6 84°; N4-C5-O6-C7 -169°; C5-O6-C7-O8 -1°; O6-C7-C9-O10 20°; hydrogen bond O10-H···O12 2.04 Å | 6.94 |
| 4 | C1-C2-N4-C5 177°; C2-N4-C5-O6 -77°; N4-C5-O6-C7 172°; C5-O6-C7-O8 8°; O6-C7-C9-O10 -161°; hydrogen bond O10-H···O12 2.05 Å | 7.20 |
| 5 | C1-C2-N4-C5 170°; C2-N4-C5-O6 -85°; N4-C5-O6-C7 172°; C5-O6-C7-O8 3°; O6-C7-C9-O10 6°; hydrogen bond O10-H···O12 2.04 Å | 7.82 |